Calculated reaction enthalpies from bond strengths (gas phase, 298.15 K, bond dissociation enthalpies in kJ/mol, machine-learned potential, ±1.9 kJ/mol):

CSN1C=CCC1 + hydrogen bromide (Br) -> bromomethane (CBr) + SN1C=CCC1
Broken: C-S in CSN1C=CCC1 228.9, Br-H in hydrogen bromide (Br) 364.7
Formed: C-Br in bromomethane (CBr) 293.5, S-H in SN1C=CCC1 281.7
ΔH = 593.6 - 575.2 = 18.4 kJ/mol